Calculated tautomeric equilibria (gas phase, 298.15 K, ±0.4 kcal/mol)

tautomer A	tautomer B	ΔH (A to B) (kcal/mol)	ΔG (A to B) (kcal/mol)
O=[N+]([O-])c1ccc(O)s1	O=C1C=CC([N+](=O)[O-])S1	-3.3	-3.6
O=[N+]([O-])c1ccc(O)s1	O=C1C=CC(=[N+]([O-])O)S1	-0.7	-0.8
O=[N+]([O-])c1ccc(O)s1	O=C1CC=C([N+](=O)[O-])S1	-1.8	-2.2
NCNC(=O)OCCO	NCN=C(O)OCCO	16.6	17.3
CCC(Cl)OC(C)=O	C=C(O)OC(Cl)CC	25.6	26.1
O=CCC=NCBr	O=CC=CNCBr	-10.7	-9.8
O=CCC=NCBr	OC=CC=NCBr	-5.0	-3.8
OC=CS	OCC=S	5.5	5.6
OC=CS	O=CCS	-4.3	-4.9
CC1CNc2ocnc21	CC1CN=C2OC=NC21	-3.3	-2.9
COC(=O)CO[N+](=O)[O-]	COC(O)=CO[N+](=O)[O-]	25.7	25.3
COC(=O)CC(=O)Br	COC(=O)C=C(O)Br	6.0	7.3
COC(=O)CC(=O)Br	COC(O)=CC(=O)Br	7.6	8.7